**Isomers (calculated, isolated molecules, 298.15 K)**

C11H12O (±0.2 kcal/mol)

isomer,enthalpy above the lowest of these (kcal/mol)
C=CCO/C=C\c1ccccc1,0.0
C=CCO/C=C/c1ccccc1,0.2

C12H25N2P (±0.2 kcal/mol)

isomer,enthalpy above the lowest of these (kcal/mol)
CC(C)N1CCC[C@H]2C[C@H](P(C)C)N[C@@H]21,2.1
CC(C)N1CCC[C@H]2C[C@@H](P(C)C)N[C@H]21,0.8
CC(C)N1CCC[C@H]2C[C@@H](P(C)C)N[C@@H]21,1.5
CC(C)N1CCC[C@H]2C[C@H](P(C)C)N[C@H]21,0.0

C11H12O4 (±0.7 kcal/mol)

isomer,enthalpy above the lowest of these (kcal/mol)
COCOC(=O)c1cccc(C(C)=O)c1,0.3
COC(=O)CC(=O)c1cccc(CO)c1,0.0